Geometry (calculated, isolated molecules, Å, at the energy minimum)

59
C18H35ClN4O
H 0.4461 3.4049 0.1451
H -4.1236 2.4241 1.5223
H 1.6320 2.1449 0.3673
H 4.0358 -2.0572 1.8061
H 0.6575 -2.8432 3.1726
H -0.4823 -3.5731 -0.5608
H 2.0274 -3.3619 1.1924
C -0.3505 -0.0446 0.0027
C 1.5673 -2.2762 2.9850
H -1.6937 -1.9330 -1.5226
C 0.0262 -0.8665 -1.3306
C -2.0004 2.6681 1.5739
O 0.6965 -0.4159 0.8921
C -3.2354 1.8228 1.3163
N -1.0934 -1.3719 -2.1025
H 0.4226 2.6234 -2.3803
H 2.1978 0.3527 -0.6322
H 3.0692 -0.1949 -2.0453
H 1.8774 -1.9742 -1.0849
C -2.1317 -0.4576 1.9534
C -1.8908 -0.3959 -2.8280
C 1.9266 -2.3216 1.5087
H -1.2329 1.8093 -0.6149
N -0.8003 1.8680 1.4307
H 1.4008 -1.2461 3.2989
N 0.4298 -3.4096 -0.9682
H -1.3689 -0.0714 -3.7276
H 3.5154 -1.6072 0.1883
H 0.3575 -3.5551 -1.9675
H -2.8123 -0.8785 -3.1470
H -3.2880 1.5744 0.2529
H -1.6045 -1.7286 0.3530
C 3.2345 -1.5836 1.2399
H -2.1624 0.4942 -2.2450
N 0.7763 -1.8508 0.7357
H 3.1608 -0.5443 1.5570
H -2.4831 -1.4237 2.3251
C -0.4167 1.5193 0.0566
H 2.3746 -2.6938 3.5859
H -2.0255 3.0361 2.6017
H -4.2235 0.0352 1.9051
H 2.6039 1.9556 -3.1954
H -0.0208 2.3044 1.8979
C 2.2373 0.4254 -1.7171
H -2.0114 3.5506 0.9122
C 2.4478 1.8745 -2.1175
C -1.6974 -0.6547 0.4944
H 0.3644 0.7056 -2.7406
H -3.3486 0.8059 3.2062
C -3.2855 0.5422 2.1469
C 1.2599 2.7307 -1.6871
Cl 1.3232 -1.1449 -3.7321
C 0.8540 -2.0568 -0.7104
C 0.9327 -0.1069 -2.3016
H -1.2708 -0.1847 2.5525
H 3.3526 2.2483 -1.6339
C 0.7865 2.4486 -0.2574
H -2.4881 -0.3218 -0.1810
H 1.5481 3.7810 -1.7473

Structure: CN[C@@]12[C@H](Cl)CCCC[C@@H]3NCCCCC[C@]31ON(C(C)C)[C@H]2N

28
C12H6F3N5O2
C 0.3307 1.4024 2.4653
F 0.4930 2.4368 1.6492
O -0.8170 -4.0392 0.7835
C 0.4808 0.5725 -2.0252
C -1.3138 1.5997 -3.0002
C -0.0963 0.6781 -0.7368
C -1.3695 1.2799 -0.6254
H -1.7868 1.9635 -3.9041
H 2.1495 -0.1176 -3.1782
H -1.8472 1.3607 0.3404
C -0.6058 -2.0887 1.5046
O -0.2913 -1.0201 3.5804
C 1.8469 -0.4464 0.1970
N 0.0571 0.2323 1.6859
C -1.9770 1.7417 -1.7595
N -0.1359 1.0401 -3.1473
C -0.2541 -0.9281 2.3819
C 0.6262 0.1537 0.3654
H 3.3703 -1.0315 -1.2135
C 1.7428 -0.0521 -2.1796
H -2.9510 2.2066 -1.7234
N -1.4151 -2.0182 0.3878
C 2.4088 -0.5545 -1.0936
F 1.4408 1.2817 3.1885
F -0.6715 1.6709 3.2846
H 2.3762 -0.8306 1.0587
N -0.2407 -3.3081 1.7592
N -1.5501 -3.1856 -0.0457

Structure: O=C(c1nnon1)N(c1cccc2ncccc12)C(F)(F)F

20
C5H8F2N3OP
N 0.7854 -0.6974 -0.1462
H -0.7647 1.4386 -1.4744
H 0.4658 0.9277 -2.6579
N -0.3097 -2.5884 0.1775
O -2.5874 -1.5845 1.0135
H 0.5382 2.5442 -1.9598
H 1.1445 1.4308 1.9167
N 0.9286 -2.9133 -0.3212
H 1.1522 2.8703 0.8990
C 1.5515 -1.7822 -0.4983
H 2.5529 -1.6723 -0.8770
F -1.3183 -0.0929 2.0503
C -1.6159 -0.6743 0.8574
C 0.2838 1.5036 -1.7524
H -0.3261 1.8986 1.0327
F -2.0708 0.3446 0.0839
P 1.4084 0.9336 -0.4343
C 0.7585 1.8573 0.9930
C -0.3777 -1.2889 0.2696
H -2.1994 -2.4551 0.8280

Structure: CP(C)n1cnnc1C(O)(F)F

25
C10H13OP
H -1.4325 0.5520 1.6997
H -3.1157 1.0300 -2.2596
H -0.5657 1.6542 2.7626
P 0.6318 -0.4231 2.5620
C -1.0887 1.0633 -2.9663
C -1.8537 -0.2690 -1.1111
C 2.2536 0.4130 2.6714
H 2.2671 1.0578 3.5485
H 1.4524 -0.7500 -1.6368
C -0.5705 -0.7794 -0.9245
C 0.9177 -1.3682 0.9955
C 0.4535 -0.3583 -1.7742
C -0.2937 -1.7807 0.1751
C -0.4461 0.9371 1.9510
C -2.1143 0.6452 -2.1267
H 2.4666 1.0010 1.7795
O 2.0364 -1.7087 0.6660
H 0.9971 0.8751 -3.4387
H -1.2878 1.7751 -3.7548
H -1.1708 -1.8743 0.8169
H -0.0311 1.4453 1.0816
H 3.0247 -0.3457 2.7831
H -0.0701 -2.7582 -0.2541
C 0.1951 0.5579 -2.7872
H -2.6555 -0.5914 -0.4589

Structure: CP(C)C(=O)Cc1ccccc1

52
C18H28N4O2
C 1.6616 3.4535 -2.2104
H 1.2625 2.0283 -3.7631
C -1.6354 -3.9974 3.7437
N -0.8072 -1.6341 -2.7054
H -3.7506 -4.4165 3.9987
C 1.4418 0.4128 1.9589
C 0.3075 -0.5954 2.0777
H 0.0636 -1.0702 -0.6102
O 0.2320 2.1779 -0.1657
H -2.6991 -0.6491 -2.8089
C 1.9266 0.5310 0.5201
C 0.8215 0.8993 -0.4749
H -2.4347 -1.7246 -1.4338
C -1.9520 -0.9843 -2.0759
H -0.6413 0.2448 3.8297
C -2.9789 -3.6659 3.9102
H 0.6883 -1.5807 1.7844
H -0.0904 2.2823 -2.6799
H -1.6288 -0.9246 1.1679
H 2.7417 1.2516 0.4412
H 0.4682 4.1305 0.0720
H -1.2269 0.7628 1.4391
H 0.6699 -0.8994 4.1776
C 0.9896 2.1677 -2.7139
H -1.1376 -2.3825 -3.2950
H -1.3088 -5.0288 3.7036
H 2.2735 0.1241 2.6057
C 1.1073 3.2427 0.0707
H 1.6831 -1.2070 -2.1467
H 0.9843 4.3086 -2.3030
C 0.0736 -0.7581 -3.4791
C -1.1785 -1.7950 3.6956
H 2.1299 -0.2310 -3.5227
H 2.5140 1.0830 -1.7493
C -0.1814 -0.6952 3.5259
H 2.3333 -0.4323 0.1964
C 1.4422 0.9407 -1.9155
N -0.7154 -3.0574 3.6321
H 1.0831 1.3842 2.3132
H -1.2662 1.0329 -1.9260
N -2.4564 -1.4448 3.8639
C 1.3660 -0.3528 -2.7494
H 1.6188 3.1452 1.0302
N -3.3765 -2.4031 3.9719
H -0.4535 0.1290 -3.8526
H -2.3678 0.5737 -0.6714
H 0.3816 -1.3206 -4.3609
O 2.1282 3.3561 -0.8726
C -0.8112 -0.1990 1.1247
C -0.3362 -0.0944 -0.3238
C -1.5158 0.2182 -1.2532
H 2.5569 3.6634 -2.7920

Structure: c1cnc(C[C@@H]2CC[C@@]34OCOCC[C@@H]3CCNCC[C@@H]4C2)nn1